**Bond dissociation enthalpy by substituent, calculated (isolated molecules, 298.15 K, from a machine-learned potential, ±0.02 eV)**

substituent: molecule | product | bond dissociation enthalpy (eV)
amino: NC1CCC1=O | N[C]1CCC1=O + [H] | 3.360
4-pyridyl: O=C1CCC1c1ccncc1 | O=C1CC[C]1c1ccncc1 + [H] | 3.554
acetamido: CC(=O)NC1CCC1=O | CC(=O)N[C]1CCC1=O + [H] | 3.559
phenoxy: O=C1CCC1Oc1ccccc1 | O=C1CC[C]1Oc1ccccc1 + [H] | 3.627
bromo: O=C1CCC1Br | O=C1CC[C]1Br + [H] | 3.818
benzyl: O=C1CCC1Cc1ccccc1 | O=C1CC[C]1Cc1ccccc1 + [H] | 3.889
carboxy: O=C(O)C1CCC1=O | O=C(O)[C]1CCC1=O + [H] | 3.967
cyanomethyl: N#CCC1CCC1=O | N#CC[C]1CCC1=O + [H] | 3.973

dimethylamino: CN(C)CC(C)(C)N(C)C | [CH2]N(C)C + C[C](C)N(C)C | 3.035
methoxycarbonyl: COC(=O)C(C)(C)CN(C)C | COC(=O)[C](C)C + [CH2]N(C)C | 3.055
carbamoyl: CN(C)CC(C)(C)C(N)=O | [CH2]N(C)C + C[C](C)C(N)=O | 3.168
nitro: CN(C)CC(C)(C)[N+](=O)[O-] | [CH2]N(C)C + C[C](C)[N+](=O)[O-] | 3.227
benzyl: CN(C)CC(C)(C)Cc1ccccc1 | [CH2]N(C)C + C[C](C)Cc1ccccc1 | 3.317
methyl: CN(C)CC(C)(C)C | [CH2]N(C)C + C[C](C)C | 3.329
trifluoromethyl: CN(C)CC(C)(C)C(F)(F)F | [CH2]N(C)C + C[C](C)C(F)(F)F | 3.384
acetoxy: CC(=O)OC(C)(C)CN(C)C | C[C](C)OC(C)=O + [CH2]N(C)C | 3.401

trimethylsilyl: C[Si](C)(C)CC(O)c1ccc(N)cc1 | C[Si](C)(C)C[C](O)c1ccc(N)cc1 + [H] | 3.585
formyl: Nc1ccc(C(O)CC=O)cc1 | Nc1ccc([C](O)CC=O)cc1 + [H] | 3.633
H: CC(O)c1ccc(N)cc1 | C[C](O)c1ccc(N)cc1 + [H] | 3.652
methyl: CCC(O)c1ccc(N)cc1 | CC[C](O)c1ccc(N)cc1 + [H] | 3.679
allyl: C=CCCC(O)c1ccc(N)cc1 | C=CCC[C](O)c1ccc(N)cc1 + [H] | 3.691
2-thienyl: Nc1ccc(C(O)Cc2cccs2)cc1 | Nc1ccc([C](O)Cc2cccs2)cc1 + [H] | 3.697
trifluoromethoxy: Nc1ccc(C(O)COC(F)(F)F)cc1 | Nc1ccc([C](O)COC(F)(F)F)cc1 + [H] | 3.748